# Computed acidities (gas phase, 298.15 K, ±0.4 kcal/mol)

## Nc1cc(C=O)no1

ion formed	atom	deprotonation enthalpy (kcal/mol)
[NH-]c1cc(C=O)no1	N	343.7

## Nc1cc(CO)no1

ion formed	atom	deprotonation enthalpy (kcal/mol)
[NH-]c1cc(CO)no1	N	347.6
Nc1cc(C[O-])no1	O	369.1

## Nc1cc(Cl)on1

ion formed	atom	deprotonation enthalpy (kcal/mol)
[NH-]c1cc(Cl)on1	N	356.3

## Nc1cc(F)no1

ion formed	atom	deprotonation enthalpy (kcal/mol)
[NH-]c1cc(F)no1	N	345.8

## Nc1cc(N)on1

ion formed	atom	deprotonation enthalpy (kcal/mol)
[NH-]c1cc(N)no1	N	353.9
[NH-]c1cc(N)on1	N	365.9

## Nc1cc(S)no1

ion formed	atom	deprotonation enthalpy (kcal/mol)
Nc1cc([S-])no1	S	337.3
[NH-]c1cc(S)no1	N	347.9

## O=C(O)c1cc(F)on1

ion formed	atom	deprotonation enthalpy (kcal/mol)
O=C([O-])c1cc(F)on1	O	330.6

## O=C(O)c1cc(O)no1

ion formed	atom	deprotonation enthalpy (kcal/mol)
O=C([O-])c1cc(O)no1	O	330.0
O=C(O)c1cc([O-])no1	O	331.7